Reaction enthalpies from bond strengths, computed (isolated molecules, 298.15 K, bond dissociation enthalpies in kJ/mol, ±2 kJ/mol):

NCC(=O)NCc1cccs1 + CCl → C + NCC(=O)NCc1cc(Cl)cs1
Broken: H-C in NCC(=O)NCc1cccs1 482, C-Cl in CCl 350
Formed: H-C in C 438, C-Cl in NCC(=O)NCc1cc(Cl)cs1 410
ΔH = 832 - 848 = -16 kJ/mol

C#CCCCC(C)(C)C + [H][H] → C#CCC + CC(C)(C)C
Broken: C-C in C#CCCCC(C)(C)C 376, H-H in [H][H] 435
Formed: C-H in C#CCC 428, C-H in CC(C)(C)C 429
ΔH = 811 - 857 = -46 kJ/mol

CC(=O)c1cccc(C(F)(F)F)n1 + Cl → CC(=O)c1cccc(Cl)n1 + FC(F)F
Broken: C-C in CC(=O)c1cccc(C(F)(F)F)n1 437, Cl-H in Cl 431
Formed: C-Cl in CC(=O)c1cccc(Cl)n1 389, C-H in FC(F)F 446
ΔH = 868 - 835 = 33 kJ/mol

CCc1cnc(C=O)nc1 + Cl → CC(Cl)c1cnc(C=O)nc1 + [H][H]
Broken: C-H in CCc1cnc(C=O)nc1 364, Cl-H in Cl 431
Formed: C-Cl in CC(Cl)c1cnc(C=O)nc1 293, H-H in [H][H] 435
ΔH = 795 - 728 = 67 kJ/mol

CC(=O)Nc1cccc(CCC(F)(F)F)c1 + N → CC(=O)NN + FC(F)(F)CCc1ccccc1
Broken: N-C in CC(=O)Nc1cccc(CCC(F)(F)F)c1 460, N-H in N 449
Formed: N-N in CC(=O)NN 321, C-H in FC(F)(F)CCc1ccccc1 472
ΔH = 909 - 793 = 116 kJ/mol